# Conformers, calculated (gas phase, atoms numbered as in the SMILES, hydrogens last, ±0.1 kcal/mol)

## C=C[C@@H](O/C=C/[S@@](C)=O)C1CC1

conformer: shape | relative energy (kcal/mol)
- 1: C1-C2-C3-O4 -7°; C2-C3-O4-C5 -79°; C3-O4-C5-C6 5°; C5-C6-S7-C8 -116°; C2-C3-C10-C11 86° | 0.00
- 2: C1-C2-C3-O4 0°; C2-C3-O4-C5 -160°; C3-O4-C5-C6 -169°; C5-C6-S7-C8 -119°; C2-C3-C10-C11 82° | 0.53
- 3: C1-C2-C3-O4 -133°; C2-C3-O4-C5 -158°; C3-O4-C5-C6 -166°; C5-C6-S7-C8 -118°; C2-C3-C10-C11 155° | 0.78
- 4: C1-C2-C3-O4 5°; C2-C3-O4-C5 72°; C3-O4-C5-C6 175°; C5-C6-S7-C8 -116°; C2-C3-C10-C11 160° | 1.46
- 5: C1-C2-C3-O4 -9°; C2-C3-O4-C5 -164°; C3-O4-C5-C6 -173°; C5-C6-S7-C8 -118°; C2-C3-C10-C11 24° | 1.79

## C=C[C@@H](O/C=C/[S@](C)=O)C1CC1

- 1: C1-C2-C3-O4 134°; C2-C3-O4-C5 -76°; C3-O4-C5-C6 0°; C5-C6-S7-C8 116°; C2-C3-C10-C11 156° | 0.00
- 2: C1-C2-C3-O4 135°; C2-C3-O4-C5 -76°; C3-O4-C5-C6 2°; C5-C6-S7-C8 117°; C2-C3-C10-C11 -156° | 0.17
- 3: C1-C2-C3-O4 119°; C2-C3-O4-C5 -69°; C3-O4-C5-C6 -179°; C5-C6-S7-C8 116°; C2-C3-C10-C11 87° | 0.23
- 4: C1-C2-C3-O4 119°; C2-C3-O4-C5 -71°; C3-O4-C5-C6 -179°; C5-C6-S7-C8 117°; C2-C3-C10-C11 -84° | 0.49
- 5: C1-C2-C3-O4 -5°; C2-C3-O4-C5 -80°; C3-O4-C5-C6 176°; C5-C6-S7-C8 116°; C2-C3-C10-C11 -159° | 1.02

## C=C[C@@H](O/C=C\[S@@](C)=O)C1CC1

- 1: C1-C2-C3-O4 122°; C2-C3-O4-C5 -67°; C3-O4-C5-C6 169°; C5-C6-S7-C8 78°; C2-C3-C10-C11 88° | 0.00
- 2: C1-C2-C3-O4 121°; C2-C3-O4-C5 -71°; C3-O4-C5-C6 164°; C5-C6-S7-C8 78°; C2-C3-C10-C11 -86° | 0.15
- 3: C1-C2-C3-O4 -15°; C2-C3-O4-C5 -75°; C3-O4-C5-C6 160°; C5-C6-S7-C8 79°; C2-C3-C10-C11 -47° | 0.29
- 4: C1-C2-C3-O4 -7°; C2-C3-O4-C5 -80°; C3-O4-C5-C6 162°; C5-C6-S7-C8 79°; C2-C3-C10-C11 -160° | 0.33
- 5: C1-C2-C3-O4 -135°; C2-C3-O4-C5 65°; C3-O4-C5-C6 159°; C5-C6-S7-C8 82°; C2-C3-C10-C11 162° | 0.78

## C=C[C@@H](O/C=C\[S@@](C)=O)[C@H]1CO1

- 1: C1-C2-C3-O4 1°; C2-C3-O4-C5 -163°; C3-O4-C5-C6 174°; C5-C6-S7-C8 82°; C2-C3-C10-C11 90° | 0.00
- 2: C1-C2-C3-O4 123°; C2-C3-O4-C5 -69°; C3-O4-C5-C6 168°; C5-C6-S7-C8 80°; C2-C3-C10-C11 92° | 0.52
- 3: C1-C2-C3-O4 126°; C2-C3-O4-C5 -166°; C3-O4-C5-C6 167°; C5-C6-S7-C8 84°; C2-C3-C10-C11 91° | 0.78

## C=C[C@@H](O/C=C\[S@@](C)=O)[S@@](C)=O

- 1: C1-C2-C3-O4 4°; C2-C3-O4-C5 -157°; C3-O4-C5-C6 172°; C5-C6-S7-C8 90°; C2-C3-S10-C11 -57° | 0.00
- 2: C1-C2-C3-O4 -11°; C2-C3-O4-C5 -156°; C3-O4-C5-C6 176°; C5-C6-S7-C8 100°; C2-C3-S10-C11 62° | 0.10
- 3: C1-C2-C3-O4 -12°; C2-C3-O4-C5 -156°; C3-O4-C5-C6 177°; C5-C6-S7-C8 89°; C2-C3-S10-C11 62° | 0.12
- 4: C1-C2-C3-O4 132°; C2-C3-O4-C5 -155°; C3-O4-C5-C6 174°; C5-C6-S7-C8 92°; C2-C3-S10-C11 71° | 0.34
- 5: C1-C2-C3-O4 136°; C2-C3-O4-C5 -154°; C3-O4-C5-C6 -167°; C5-C6-S7-C8 82°; C2-C3-S10-C11 74° | 0.46

## C=C[C@@H](O/C=C\[S@](C)=O)[S@@](C)=O

- 1: C1-C2-C3-O4 1°; C2-C3-O4-C5 -166°; C3-O4-C5-C6 -158°; C5-C6-S7-C8 178°; C2-C3-S10-C11 -61° | 0.00
- 2: C1-C2-C3-O4 2°; C2-C3-O4-C5 -164°; C3-O4-C5-C6 -156°; C5-C6-S7-C8 -98°; C2-C3-S10-C11 -61° | 1.06
- 3: C1-C2-C3-O4 161°; C2-C3-O4-C5 -168°; C3-O4-C5-C6 -158°; C5-C6-S7-C8 -89°; C2-C3-S10-C11 -54° | 1.62
- 4: C1-C2-C3-O4 -22°; C2-C3-O4-C5 -165°; C3-O4-C5-C6 -176°; C5-C6-S7-C8 -82°; C2-C3-S10-C11 59° | 2.43
- 5: C1-C2-C3-O4 131°; C2-C3-O4-C5 -162°; C3-O4-C5-C6 -178°; C5-C6-S7-C8 -78°; C2-C3-S10-C11 68° | 2.64